## Proton affinities (calculated, gas phase, 298.15 K, from a machine-learned potential, ±0.5 kcal/mol)

### C#Cc1cc(S)[nH]n1

ion formed: atom; proton affinity (kcal/mol)
- C#Cc1cc(S)[nH][nH+]1: N; 212.5
- C#Cc1cc([SH2+])[nH]n1: S; 174.0

### CSc1cc(C#CCCO)ccc1O

- C[SH+]c1cc(C#CCCO)ccc1O: S; 202.7
- CSc1cc(C#CCC[OH2+])ccc1O: O; 194.8

### O=C(O)CC=CC(=O)CC(=O)O

- O=C(O)CC=CC(=[OH+])CC(=O)O: O; 210.9

### COC1CC(C(=O)c2snnc2S(=O)(=O)NC(=O)O)SC(NN)N1

- COC1CC(C(=O)c2snnc2S(=O)(=O)NC(=O)O)SC([NH2+]N)N1: N; 226.6
- COC1CC(C(=O)c2snnc2S(=O)(=O)NC(=O)O)SC(NN)[NH2+]1: N; 219.3
- COC1CC(C(=O)c2sn[nH+]c2S(=O)(=O)NC(=O)O)SC(NN)N1: N; 210.1
- COC1CC(C(=O)c2snnc2S(=O)(=O)NC(O)=[OH+])SC(NN)N1: O; 209.4
- COC1CC(C(=O)c2s[nH+]nc2S(=O)(=O)NC(=O)O)SC(NN)N1: N; 204.0

### CN1CCCC1C(=O)O

- C[NH+]1CCCC1C(=O)O: N; 229.3

### CC(C)c1nccc(C2CC2)n1

- CC(C)c1nc(C2CC2)cc[nH+]1: N; 228.2
- CC(C)c1nccc(C2CC2)[nH+]1: N; 224.9

### OC1CN(C(F)(F)F)CCO1

- OC1C[NH+](C(F)(F)F)CCO1: N; 205.6
- OC1CN(C(F)(F)F)CC[OH+]1: O; 190.5

### CC(=O)Nc1ccc(O)cn1

- CC(=O)Nc1ccc(O)c[nH+]1: N; 228.8
- CC(=[OH+])Nc1ccc(O)cn1: O; 212.1
- CC(=O)Nc1ccc([OH2+])cn1: O; 175.7